## Vibrations (computed, isolated molecules, harmonic)

### C[C@H](S)c1c(O[C@H]2C[C@H](F)NCN2)ccc(S)c1CCl, C13H18ClFN2OS2

Frequencies (harmonic, cm-1): 9, 24, 38, 52, 59, 67, 104, 118, 132, 158, 166, 195, 207, 216, 247, 253, 259, 270, 305, 322, 352, 360, 390, 409, 424, 456, 509, 518, 534, 541, 565, 598, 624, 660, 688, 699, 723, 746, 787, 800, 820, 840, 844, 882, 906, 919, 929, 938, 952, 962, 983, 996, 1031, 1055, 1085, 1095, 1121, 1147, 1149, 1161, 1169, 1188, 1202, 1221, 1241, 1250, 1262, 1296, 1304, 1308, 1312, 1326, 1360, 1362, 1389, 1394, 1408, 1421, 1448, 1457, 1480, 1492, 1498, 1501, 1506, 1507, 1516, 1524, 1622, 1629, 2681, 2690, 3020, 3032, 3041, 3066, 3108, 3109, 3111, 3119, 3125, 3125, 3171, 3176, 3198, 3238, 3493, 3558
Zero-point energy: 789.8 kJ/mol
Entropy at 298.15 K (vibrations below 60 cm^-1 counted as 60): 625.1 J/(mol K)
Rotational constants (GHz): 0.451, 0.138, 0.119

### C[C@H](S)c1c(O[C@@H]2C[C@@H](F)NCN2)ccc(S)c1CCl, C13H18ClFN2OS2

Frequencies (harmonic, cm-1): 16, 41, 46, 54, 56, 70, 110, 130, 136, 167, 180, 186, 213, 235, 244, 262, 270, 286, 310, 326, 345, 378, 390, 400, 417, 450, 498, 518, 540, 543, 556, 581, 633, 661, 689, 695, 720, 753, 792, 796, 827, 838, 842, 873, 876, 911, 934, 940, 954, 962, 980, 992, 1019, 1059, 1092, 1106, 1117, 1138, 1152, 1163, 1169, 1191, 1203, 1221, 1243, 1253, 1286, 1300, 1306, 1311, 1320, 1329, 1354, 1354, 1360, 1404, 1410, 1412, 1449, 1454, 1480, 1491, 1500, 1502, 1508, 1510, 1512, 1525, 1620, 1628, 2680, 2728, 3029, 3036, 3050, 3066, 3103, 3112, 3113, 3115, 3120, 3127, 3149, 3171, 3197, 3220, 3490, 3560
Zero-point energy: 790.4 kJ/mol
Entropy at 298.15 K (vibrations below 60 cm^-1 counted as 60): 620.7 J/(mol K)
Rotational constants (GHz): 0.434, 0.148, 0.123